Geometry (calculated, gas phase, Å, at the energy minimum)

19
C7H8O4
H 0.186 2.341 1.239
H 1.372 0.144 1.313
O -3.091 2.315 1.231
C 0.631 0.253 0.524
H -0.983 -1.435 0.973
H 1.608 -1.492 -2.926
H 2.926 -2.428 -2.185
C -2.713 1.172 1.183
O 1.789 -2.049 0.084
C -1.339 0.771 0.858
H -0.161 2.059 -0.486
C -0.696 -0.407 0.814
C 2.398 -1.482 -2.178
O 1.232 -0.036 -0.739
H -4.387 0.477 1.619
C -0.129 1.606 0.502
C 1.795 -1.259 -0.825
O -3.513 0.115 1.422
H 3.074 -0.666 -2.422

Structure: CC(=O)O[C@@H]1C=C(C(=O)O)C1

24
C9H13NO
C -0.296 -2.537 0.348
C -0.101 0.002 -0.758
H -1.521 -1.620 1.859
H -2.457 0.688 1.503
H 1.210 2.402 2.453
H -0.374 -3.527 0.774
H -0.032 0.998 -1.170
H 1.178 1.248 1.311
O 1.286 -0.980 -2.497
H -1.136 2.356 2.708
H -1.658 1.790 0.379
C 0.444 -2.351 -0.807
C 1.401 0.302 -3.083
H 1.882 1.007 -2.403
H 0.425 0.692 -3.375
C -0.942 -1.464 0.958
C -0.621 1.522 2.231
C 0.541 -1.075 -1.363
N 0.649 2.016 1.705
H 0.950 -3.171 -1.295
H 2.018 0.171 -3.966
C -0.849 -0.190 0.409
C -1.489 0.986 1.096
H -0.503 0.733 2.984

Structure: COc1cccc(CCN)c1

18
C5H10BrNSi
H 2.606 0.142 -2.381
H -4.225 0.802 0.776
Si -3.341 -0.333 1.115
H -1.691 -0.275 -0.848
C 3.186 0.994 -0.554
H -4.063 -1.574 0.770
H -3.073 -0.314 2.568
H 1.450 -0.300 0.994
C -0.577 -0.126 0.922
C 0.961 -0.067 -0.968
C -1.726 -0.228 0.235
H 4.162 1.281 -0.913
Br 0.749 -1.963 -1.689
H 0.193 0.449 -1.534
H 2.935 1.254 0.464
C 2.333 0.364 -1.360
N 0.701 0.014 0.398
H -0.580 -0.120 2.006

Structure: C=C[C@@H](Br)N/C=C/[SiH3]

15
C5H5N3OS
H -1.935 0.792 0.976
H 2.424 1.553 2.575
C 0.468 -0.921 -1.327
H 1.157 -1.419 -1.997
N 0.978 -0.268 -0.295
H -2.802 -1.585 -2.658
H 2.533 0.568 1.133
C -0.916 -0.970 -1.549
N 1.990 1.060 1.819
C 0.112 0.342 0.523
C 0.647 1.096 1.703
S -1.522 -1.852 -2.938
O -0.098 1.679 2.470
N -1.780 -0.367 -0.737
C -1.257 0.291 0.301

Structure: NC(=O)c1cnc(S)cn1

21
C8H9NO3
H -2.961 -1.420 -1.174
H 3.659 0.184 3.265
C -1.113 -0.548 -0.511
C 1.920 0.193 1.319
O 1.959 1.347 1.667
H 4.465 0.603 1.744
C -0.369 0.371 0.155
H -4.216 0.736 -1.256
N 0.733 -1.613 0.169
C -3.140 0.789 -1.308
H -0.581 1.404 0.356
C -2.461 0.261 -2.532
C 0.779 -0.360 0.552
O -0.466 -1.736 -0.511
H -3.070 -0.158 -3.318
H -2.702 1.646 -0.819
H 4.656 -1.038 2.425
C 3.985 -0.197 2.301
H -1.556 0.752 -2.856
C -2.387 -0.507 -1.231
O 2.866 -0.708 1.566

Structure: COC(=O)c1cc(C2CC2)on1